Bond dissociation enthalpies (computed, isolated molecules, 298.15 K, machine-learned potential, ±0.02 eV)

CSc1cccc(Cc2ccccc2)n1

{"bond": "C-S", "radicals_formed": "[CH3] + [S]c1cccc(Cc2ccccc2)n1", "bond_dissociation_enthalpy_ev": 3.185}
{"bond": "C-S", "radicals_formed": "C[S] + [c]1cccc(Cc2ccccc2)n1", "bond_dissociation_enthalpy_ev": 3.667}
{"bond": "C-C", "radicals_formed": "CSc1ccc[c]n1 + [CH2]c1ccccc1", "bond_dissociation_enthalpy_ev": 3.810}
{"bond": "C-C", "radicals_formed": "[CH2]c1cccc(SC)n1 + [c]1ccccc1", "bond_dissociation_enthalpy_ev": 3.967}
{"bond": "C-H", "radicals_formed": "[CH2]Sc1cccc(Cc2ccccc2)n1 + [H]", "bond_dissociation_enthalpy_ev": 4.100}
{"bond": "C-H", "radicals_formed": "CSc1[c]ccc(Cc2ccccc2)n1 + [H]", "bond_dissociation_enthalpy_ev": 4.938}
{"bond": "C-H", "radicals_formed": "CSc1c[c]cc(Cc2ccccc2)n1 + [H]", "bond_dissociation_enthalpy_ev": 4.849}
{"bond": "C-H", "radicals_formed": "CSc1cc[c]c(Cc2ccccc2)n1 + [H]", "bond_dissociation_enthalpy_ev": 4.931}
{"bond": "C-H", "radicals_formed": "CSc1cccc([CH]c2ccccc2)n1 + [H]", "bond_dissociation_enthalpy_ev": 3.527}
{"bond": "C-H", "radicals_formed": "CSc1cccc(Cc2[c]cccc2)n1 + [H]", "bond_dissociation_enthalpy_ev": 4.879}
{"bond": "C-H", "radicals_formed": "CSc1cccc(Cc2c[c]ccc2)n1 + [H]", "bond_dissociation_enthalpy_ev": 4.875}
{"bond": "C-H", "radicals_formed": "CSc1cccc(Cc2cc[c]cc2)n1 + [H]", "bond_dissociation_enthalpy_ev": 4.893}

C#CCCC(=O)N=CC1CCC1

{"bond": "C-C", "radicals_formed": "[C]#C + [CH2]CC(=O)N=CC1CCC1", "bond_dissociation_enthalpy_ev": 5.421}
{"bond": "C-C", "radicals_formed": "C#C[CH2] + [CH2]C(=O)N=CC1CCC1", "bond_dissociation_enthalpy_ev": 3.197}
{"bond": "C-C", "radicals_formed": "C#CC[CH2] + O=[C]N=CC1CCC1", "bond_dissociation_enthalpy_ev": 3.193}
{"bond": "C-N", "radicals_formed": "C#CCC[C]=O + [N]=CC1CCC1", "bond_dissociation_enthalpy_ev": 3.340}
{"bond": "C-C", "radicals_formed": "[CH]=NC(=O)CCC#C + [CH]1CCC1", "bond_dissociation_enthalpy_ev": 4.049}
{"bond": "C-H", "radicals_formed": "[C]#CCCC(=O)N=CC1CCC1 + [H]", "bond_dissociation_enthalpy_ev": 5.776}
{"bond": "C-H", "radicals_formed": "C#C[CH]CC(=O)N=CC1CCC1 + [H]", "bond_dissociation_enthalpy_ev": 3.877}
{"bond": "C-H", "radicals_formed": "C#CC[CH]C(=O)N=CC1CCC1 + [H]", "bond_dissociation_enthalpy_ev": 4.062}
{"bond": "C-H", "radicals_formed": "C#CCCC(=O)N=[C]C1CCC1 + [H]", "bond_dissociation_enthalpy_ev": 4.212}
{"bond": "C-H", "radicals_formed": "C#CCCC(=O)N=C[C]1CCC1 + [H]", "bond_dissociation_enthalpy_ev": 3.705}
{"bond": "C-H", "radicals_formed": "C#CCCC(=O)N=CC1[CH]CC1 + [H]", "bond_dissociation_enthalpy_ev": 4.362}
{"bond": "C-H", "radicals_formed": "C#CCCC(=O)N=CC1C[CH]C1 + [H]", "bond_dissociation_enthalpy_ev": 4.342}

CN(C)CC=CC(=O)Cc1ccccc1

{"bond": "C-N", "radicals_formed": "[CH3] + C[N]CC=CC(=O)Cc1ccccc1", "bond_dissociation_enthalpy_ev": 3.453}
{"bond": "C-N", "radicals_formed": "C[N]C + [CH2]C=CC(=O)Cc1ccccc1", "bond_dissociation_enthalpy_ev": 2.729}
{"bond": "C-C", "radicals_formed": "[CH2]N(C)C + [CH]=CC(=O)Cc1ccccc1", "bond_dissociation_enthalpy_ev": 4.095}
{"bond": "C-C", "radicals_formed": "[CH]=CCN(C)C + O=[C]Cc1ccccc1", "bond_dissociation_enthalpy_ev": 4.249}
{"bond": "C-C", "radicals_formed": "CN(C)CC=C[C]=O + [CH2]c1ccccc1", "bond_dissociation_enthalpy_ev": 3.120}
{"bond": "C-C", "radicals_formed": "[CH2]C(=O)C=CCN(C)C + [c]1ccccc1", "bond_dissociation_enthalpy_ev": 4.234}
{"bond": "C-H", "radicals_formed": "[CH2]N(C)CC=CC(=O)Cc1ccccc1 + [H]", "bond_dissociation_enthalpy_ev": 4.027}
{"bond": "C-H", "radicals_formed": "CN(C)[CH]C=CC(=O)Cc1ccccc1 + [H]", "bond_dissociation_enthalpy_ev": 3.280}
{"bond": "C-H", "radicals_formed": "CN(C)C[C]=CC(=O)Cc1ccccc1 + [H]", "bond_dissociation_enthalpy_ev": 4.683}
{"bond": "C-H", "radicals_formed": "CN(C)CC=[C]C(=O)Cc1ccccc1 + [H]", "bond_dissociation_enthalpy_ev": 4.702}
{"bond": "C-H", "radicals_formed": "CN(C)CC=CC(=O)[CH]c1ccccc1 + [H]", "bond_dissociation_enthalpy_ev": 3.689}
{"bond": "C-H", "radicals_formed": "CN(C)CC=CC(=O)Cc1[c]cccc1 + [H]", "bond_dissociation_enthalpy_ev": 4.881}
{"bond": "C-H", "radicals_formed": "CN(C)CC=CC(=O)Cc1c[c]ccc1 + [H]", "bond_dissociation_enthalpy_ev": 4.885}
{"bond": "C-H", "radicals_formed": "CN(C)CC=CC(=O)Cc1cc[c]cc1 + [H]", "bond_dissociation_enthalpy_ev": 4.898}

C=Cc1coc(C(C)C)n1

{"bond": "C-C", "radicals_formed": "[CH]=C + CC(C)c1n[c]co1", "bond_dissociation_enthalpy_ev": 5.379}
{"bond": "C-C", "radicals_formed": "C=Cc1co[c]n1 + C[CH]C", "bond_dissociation_enthalpy_ev": 4.810}
{"bond": "C-C", "radicals_formed": "C=Cc1coc([CH]C)n1 + [CH3]", "bond_dissociation_enthalpy_ev": 3.304}
{"bond": "C-H", "radicals_formed": "[CH]=Cc1coc(C(C)C)n1 + [H]", "bond_dissociation_enthalpy_ev": 4.890}
{"bond": "C-H", "radicals_formed": "C=[C]c1coc(C(C)C)n1 + [H]", "bond_dissociation_enthalpy_ev": 4.775}
{"bond": "C-H", "radicals_formed": "C=Cc1[c]oc(C(C)C)n1 + [H]", "bond_dissociation_enthalpy_ev": 5.242}
{"bond": "C-H", "radicals_formed": "C=Cc1coc([C](C)C)n1 + [H]", "bond_dissociation_enthalpy_ev": 3.717}
{"bond": "C-H", "radicals_formed": "[CH2]C(C)c1nc(C=C)co1 + [H]", "bond_dissociation_enthalpy_ev": 4.452}

CC(C)(C)c1ccncc1Cl

{"bond": "C-C", "radicals_formed": "[CH3] + C[C](C)c1ccncc1Cl", "bond_dissociation_enthalpy_ev": 3.336}
{"bond": "C-C", "radicals_formed": "C[C](C)C + Clc1[c]ccnc1", "bond_dissociation_enthalpy_ev": 4.245}
{"bond": "C-Cl", "radicals_formed": "CC(C)(C)c1[c]cncc1 + [Cl]", "bond_dissociation_enthalpy_ev": 4.020}
{"bond": "C-H", "radicals_formed": "[CH2]C(C)(C)c1ccncc1Cl + [H]", "bond_dissociation_enthalpy_ev": 4.389}
{"bond": "C-H", "radicals_formed": "CC(C)(C)c1[c]cncc1Cl + [H]", "bond_dissociation_enthalpy_ev": 4.814}
{"bond": "C-H", "radicals_formed": "CC(C)(C)c1c[c]ncc1Cl + [H]", "bond_dissociation_enthalpy_ev": 4.696}
{"bond": "C-H", "radicals_formed": "CC(C)(C)c1ccn[c]c1Cl + [H]", "bond_dissociation_enthalpy_ev": 4.704}

O=[N+]([O-])Oc1ccccc1

{"bond": "C-O", "radicals_formed": "[O][N+](=O)[O-] + [c]1ccccc1", "bond_dissociation_enthalpy_ev": 4.076}
{"bond": "C-H", "radicals_formed": "O=[N+]([O-])Oc1[c]cccc1 + [H]", "bond_dissociation_enthalpy_ev": 4.986}
{"bond": "C-H", "radicals_formed": "O=[N+]([O-])Oc1c[c]ccc1 + [H]", "bond_dissociation_enthalpy_ev": 4.911}
{"bond": "C-H", "radicals_formed": "O=[N+]([O-])Oc1cc[c]cc1 + [H]", "bond_dissociation_enthalpy_ev": 4.918}
{"bond": "N-O", "radicals_formed": "O=[N+][O-] + [O]c1ccccc1", "bond_dissociation_enthalpy_ev": 0.770}

CCc1ccc(OP(=O)(O)O)o1

{"bond": "C-C", "radicals_formed": "[CH3] + [CH2]c1ccc(OP(=O)(O)O)o1", "bond_dissociation_enthalpy_ev": 3.220}
{"bond": "C-C", "radicals_formed": "[CH2]C + O=P(O)(O)Oc1cc[c]o1", "bond_dissociation_enthalpy_ev": 4.891}
{"bond": "C-O", "radicals_formed": "CCc1cc[c]o1 + [O]P(=O)(O)O", "bond_dissociation_enthalpy_ev": 4.835}
{"bond": "O-P", "radicals_formed": "CCc1ccc([O])o1 + O=[P](O)O", "bond_dissociation_enthalpy_ev": 2.938}
{"bond": "O-P", "radicals_formed": "CCc1ccc(O[P](=O)O)o1 + [OH]", "bond_dissociation_enthalpy_ev": 5.327}
{"bond": "C-H", "radicals_formed": "[CH2]Cc1ccc(OP(=O)(O)O)o1 + [H]", "bond_dissociation_enthalpy_ev": 4.435}
{"bond": "C-H", "radicals_formed": "C[CH]c1ccc(OP(=O)(O)O)o1 + [H]", "bond_dissociation_enthalpy_ev": 3.653}
{"bond": "C-H", "radicals_formed": "CCc1[c]cc(OP(=O)(O)O)o1 + [H]", "bond_dissociation_enthalpy_ev": 5.194}
{"bond": "C-H", "radicals_formed": "CCc1c[c]c(OP(=O)(O)O)o1 + [H]", "bond_dissociation_enthalpy_ev": 5.296}
{"bond": "O-H", "radicals_formed": "CCc1ccc(OP([O])(=O)O)o1 + [H]", "bond_dissociation_enthalpy_ev": 3.929}

C=CC=CC(=O)OC(C)=O

{"bond": "C-C", "radicals_formed": "[CH]=C + [CH]=CC(=O)OC(C)=O", "bond_dissociation_enthalpy_ev": 5.129}
{"bond": "C-C", "radicals_formed": "[CH]=CC=C + CC(=O)O[C]=O", "bond_dissociation_enthalpy_ev": 4.474}
{"bond": "C-O", "radicals_formed": "C=CC=C[C]=O + CC([O])=O", "bond_dissociation_enthalpy_ev": 3.849}
{"bond": "C-O", "radicals_formed": "C=CC=CC([O])=O + C[C]=O", "bond_dissociation_enthalpy_ev": 3.897}
{"bond": "C-C", "radicals_formed": "C=CC=CC(=O)O[C]=O + [CH3]", "bond_dissociation_enthalpy_ev": 3.926}
{"bond": "C-H", "radicals_formed": "[CH]=CC=CC(=O)OC(C)=O + [H]", "bond_dissociation_enthalpy_ev": 4.865}
{"bond": "C-H", "radicals_formed": "C=[C]C=CC(=O)OC(C)=O + [H]", "bond_dissociation_enthalpy_ev": 4.274}
{"bond": "C-H", "radicals_formed": "C=C[C]=CC(=O)OC(C)=O + [H]", "bond_dissociation_enthalpy_ev": 4.490}
{"bond": "C-H", "radicals_formed": "C=CC=[C]C(=O)OC(C)=O + [H]", "bond_dissociation_enthalpy_ev": 4.931}
{"bond": "C-H", "radicals_formed": "[CH2]C(=O)OC(=O)C=CC=C + [H]", "bond_dissociation_enthalpy_ev": 4.237}